## Conformers of C[C@H]([C@@H]1C[C@H]1C(=O)Nc1cnns1)N1CCC[C@](S)(C(F)(F)F)C1, computed (gas phase, atoms numbered as in the SMILES, hydrogens last, ±0.1 kcal/mol)

| conformer | shape | energy above the lowest (kcal/mol) |
| --- | --- | --- |
| 1 | C1-C2-C3-C4 5°; C4-C5-C6-O7 11°; C5-C6-N8-C9 -176°; C6-N8-C9-C10 -4°; C1-C2-N14-C15 -71°; C2 on N14 equatorial; S19 on C18 axial; C20 on C18 equatorial | 0.00 |
| 2 | C1-C2-C3-C4 -107°; C4-C5-C6-O7 33°; C5-C6-N8-C9 -180°; C6-N8-C9-C10 -180°; C1-C2-N14-C15 38°; C2 on N14 equatorial; S19 on C18 axial; C20 on C18 equatorial | 0.96 |
| 3 | C1-C2-C3-C4 -66°; C4-C5-C6-O7 38°; C5-C6-N8-C9 180°; C6-N8-C9-C10 2°; C1-C2-N14-C15 -150°; C2 on N14 equatorial; S19 on C18 equatorial; C20 on C18 axial | 5.49 |
| 4 | C1-C2-C3-C4 40°; C4-C5-C6-O7 -160°; C5-C6-N8-C9 176°; C6-N8-C9-C10 -179°; C1-C2-N14-C15 74°; C2 on N14 equatorial; S19 on C18 equatorial; C20 on C18 axial | 5.58 |
| 5 | C1-C2-C3-C4 143°; C4-C5-C6-O7 -145°; C5-C6-N8-C9 179°; C6-N8-C9-C10 3°; C1-C2-N14-C15 180°; C2 on N14 axial; S19 on C18 axial; C20 on C18 equatorial | 8.71 |